Computed deprotonation enthalpies (isolated molecules, 298.15 K, machine-learned potential, ±1.9 kJ/mol):

Cc1cc(C(=O)O)ns1

| ion formed | atom | deprotonation enthalpy (kJ/mol) |
| --- | --- | --- |
| Cc1cc(C(=O)[O-])ns1 | O | 1425.2 |

CSCCC(C)S

| ion formed | atom | deprotonation enthalpy (kJ/mol) |
| --- | --- | --- |
| CSCCC(C)[S-] | S | 1458.9 |